Relaxed molecules: calculated positions (Å); atoms in the order of the SMILES, hydrogens last

CC(=N)OCC(F)F

Bonds of each atom but hydrogen, with their lengths:
C1: C2 1.495, H9 1.088, H10 1.085, H11 1.088
C2: C1 1.495, N3 1.269, O4 1.353
N3: C2 1.269, H12 1.013
O4: C2 1.353, C5 1.421
C5: O4 1.421, C6 1.509, H13 1.086, H14 1.088
C6: C5 1.509, F7 1.360, F8 1.357, H15 1.086
F7: C6 1.360
F8: C6 1.357

Angles: C1–C2–N3 129°, C1–C2–O4 110°, N3–C2–O4 121°, C2–O4–C5 116°, O4–C5–C6 112°, C5–C6–F7 108°, C5–C6–F8 110°, F7–C6–F8 107°

atom x y z
C1 -2.253 0.633 -0.178
C2 -0.807 0.370 -0.451
N3 -0.246 0.044 -1.541
O4 -0.085 0.519 0.683
C5 1.321 0.352 0.564
C6 1.707 -1.106 0.532
F7 3.064 -1.172 0.476
F8 1.319 -1.714 1.682
H9 -2.617 -0.073 0.565
H10 -2.840 0.539 -1.086
H11 -2.372 1.634 0.232
H12 -0.933 -0.010 -2.283
H13 1.753 0.803 1.453
H14 1.692 0.835 -0.337
H15 1.294 -1.656 -0.308

COC(CC1CC1)(OC)OC

Bonds of each atom but hydrogen, with their lengths:
C1: O2 1.416, H12 1.085, H13 1.092, H14 1.090
O2: C1 1.416, C3 1.411
C3: O2 1.411, C4 1.527, O8 1.384, O10 1.391
C4: C3 1.527, C5 1.504, H15 1.090, H16 1.093
C5: C4 1.504, C6 1.504, C7 1.497, H17 1.080
C6: C5 1.504, C7 1.505, H18 1.078, H19 1.081
C7: C5 1.497, C6 1.505, H20 1.080, H21 1.080
O8: C3 1.384, C9 1.424
C9: O8 1.424, H22 1.086, H23 1.089, H24 1.088
O10: C3 1.391, C11 1.418
C11: O10 1.418, H25 1.092, H26 1.086, H27 1.089

Angles: C1–O2–C3 115°, O2–C3–C4 112°, O2–C3–O8 112°, O2–C3–O10 106°, C4–C3–O8 107°, C4–C3–O10 113°, O8–C3–O10 108°, C3–C4–C5 113°, C4–C5–C6 119°, C4–C5–C7 120°, C6–C5–C7 60°, C5–C6–C7 60°, C5–C7–C6 60°, C3–O8–C9 115°, C3–O10–C11 116°

atom x y z
C1 -2.403 -1.216 -0.544
O2 -1.931 -0.282 0.410
C3 -0.531 -0.110 0.436
C4 0.019 0.331 -0.919
C5 1.437 0.827 -0.852
C6 2.284 0.767 -2.093
C7 2.566 -0.153 -0.936
O8 0.119 -1.286 0.769
C9 -0.194 -1.792 2.063
O10 -0.284 0.810 1.450
C11 -0.921 2.069 1.308
H12 -3.444 -1.402 -0.300
H13 -2.343 -0.818 -1.559
H14 -1.844 -2.150 -0.491
H15 -0.032 -0.522 -1.596
H16 -0.642 1.103 -1.322
H17 1.598 1.678 -0.206
H18 2.971 1.576 -2.281
H19 1.838 0.335 -2.978
H20 2.302 -1.195 -1.039
H21 3.447 0.036 -0.341
H22 0.240 -2.787 2.103
H23 -1.271 -1.853 2.209
H24 0.241 -1.166 2.839
H25 -0.555 2.606 0.431
H26 -0.664 2.635 2.198
H27 -2.002 1.959 1.242

CC(=O)CC(=O)C(=O)Cl

Bonds of each atom but hydrogen, with their lengths:
C1: C2 1.501, H10 1.084, H11 1.091, H12 1.089
C2: C1 1.501, O3 1.211, C4 1.521
O3: C2 1.211
C4: C2 1.521, C5 1.506, H13 1.089, H14 1.090
C5: C4 1.506, O6 1.199, C7 1.540
O6: C5 1.199
C7: C5 1.540, O8 1.190, Cl9 1.743
O8: C7 1.190
Cl9: C7 1.743

Angles: C1–C2–O3 123°, C1–C2–C4 117°, O3–C2–C4 120°, C2–C4–C5 110°, C4–C5–O6 125°, C4–C5–C7 114°, O6–C5–C7 121°, C5–C7–O8 122°, C5–C7–Cl9 114°, O8–C7–Cl9 123°

atom x y z
C1 0.122 0.034 2.224
C2 -0.227 -0.362 0.819
O3 -0.388 -1.512 0.477
C4 -0.376 0.763 -0.193
C5 -0.518 0.184 -1.576
O6 -1.485 0.304 -2.275
C7 0.733 -0.570 -2.063
O8 1.805 -0.412 -1.571
Cl9 0.447 -1.619 -3.425
H10 0.060 -0.830 2.876
H11 1.138 0.431 2.236
H12 -0.540 0.824 2.575
H13 -1.266 1.348 0.036
H14 0.495 1.417 -0.141

C[Si](C)(C)C[C@H](Cl)c1ccc(N)cc1

Bonds of each atom but hydrogen, with their lengths:
C1: Si2 1.866, H15 1.090, H16 1.092, H17 1.091
Si2: C1 1.866, C3 1.869, C4 1.871, C5 1.891
C3: Si2 1.869, H18 1.091, H19 1.091, H20 1.091
C4: Si2 1.871, H21 1.091, H22 1.091, H23 1.092
C5: Si2 1.891, C6 1.517, H24 1.095, H25 1.093
C6: C5 1.517, Cl7 1.823, C8 1.499, H26 1.089
Cl7: C6 1.823
C8: C6 1.499, C9 1.390, C14 1.396
C9: C8 1.390, C10 1.390, H27 1.084
C10: C9 1.390, C11 1.394, H28 1.081
C11: C10 1.394, N12 1.395, C13 1.400
N12: C11 1.395, H29 1.005, H30 1.006
C13: C11 1.400, C14 1.385, H31 1.081
C14: C8 1.396, C13 1.385, H32 1.081

Angles: C1–Si2–C3 109°, C1–Si2–C4 110°, C1–Si2–C5 112°, C3–Si2–C4 110°, C3–Si2–C5 106°, C4–Si2–C5 109°, Si2–C5–C6 116°, C5–C6–Cl7 109°, C5–C6–C8 114°, Cl7–C6–C8 110°, C6–C8–C9 120°, C6–C8–C14 121°, C9–C8–C14 118°, C8–C9–C10 121°, C9–C10–C11 120°, C10–C11–N12 121°, C10–C11–C13 119°, N12–C11–C13 120°, C11–C13–C14 121°, C8–C14–C13 121°

atom x y z
C1 0.703 -1.605 -0.863
Si2 -0.975 -1.802 -0.071
C3 -1.881 -3.216 -0.892
C4 -0.781 -2.155 1.756
C5 -2.057 -0.268 -0.298
C6 -1.685 0.927 0.559
Cl7 -2.903 2.259 0.306
C8 -0.304 1.451 0.303
C9 0.639 1.481 1.324
C10 1.947 1.887 1.087
C11 2.337 2.289 -0.189
N12 3.660 2.643 -0.456
C13 1.387 2.278 -1.217
C14 0.088 1.865 -0.971
H15 1.292 -0.823 -0.383
H16 0.610 -1.348 -1.920
H17 1.260 -2.541 -0.797
H18 -2.036 -3.019 -1.954
H19 -2.859 -3.379 -0.437
H20 -1.313 -4.144 -0.808
H21 -0.257 -3.099 1.911
H22 -0.206 -1.373 2.254
H23 -1.751 -2.230 2.251
H24 -2.038 0.023 -1.353
H25 -3.089 -0.554 -0.078
H26 -1.786 0.683 1.615
H27 0.352 1.176 2.324
H28 2.666 1.893 1.894
H29 3.774 3.245 -1.253
H30 4.163 2.994 0.342
H31 1.675 2.592 -2.211
H32 -0.633 1.875 -1.777

CCCC(=O)C[C@H](O)[N+](=O)[O-]

Bonds of each atom but hydrogen, with their lengths:
C1: C2 1.524, H12 1.090, H13 1.089, H14 1.089
C2: C1 1.524, C3 1.519, H15 1.089, H16 1.089
C3: C2 1.519, C4 1.505, H17 1.096, H18 1.095
C4: C3 1.505, O5 1.216, C6 1.516
O5: C4 1.216
C6: C4 1.516, C7 1.522, H19 1.088, H20 1.093
C7: C6 1.522, O8 1.362, N9 1.544, H21 1.088
O8: C7 1.362, H22 0.969
N9: C7 1.544, O10 1.212, O11 1.224
O10: N9 1.212
O11: N9 1.224

Angles: C1–C2–C3 112°, C2–C3–C4 114°, C3–C4–O5 123°, C3–C4–C6 116°, O5–C4–C6 121°, C4–C6–C7 113°, C6–C7–O8 115°, C6–C7–N9 107°, O8–C7–N9 111°, C7–N9–O10 119°, C7–N9–O11 115°, O10–N9–O11 126°

atom x y z
C1 0.664 0.107 3.009
C2 -0.475 -0.648 2.335
C3 -0.120 -1.086 0.924
C4 -0.017 0.044 -0.065
O5 -0.450 1.157 0.163
C6 0.655 -0.278 -1.385
C7 0.260 0.668 -2.510
O8 0.497 1.988 -2.271
N9 -1.235 0.418 -2.805
O10 -2.013 1.340 -2.689
O11 -1.516 -0.727 -3.134
H12 1.563 -0.508 3.057
H13 0.399 0.387 4.027
H14 0.902 1.020 2.466
H15 -0.728 -1.532 2.919
H16 -1.364 -0.021 2.297
H17 -0.875 -1.766 0.514
H18 0.821 -1.646 0.903
H19 0.454 -1.309 -1.670
H20 1.733 -0.183 -1.234
H21 0.744 0.383 -3.442
H22 0.100 2.192 -1.411

C[C@H](C=O)c1ccccc1

Bonds of each atom but hydrogen, with their lengths:
C1: C2 1.522, H11 1.088, H12 1.088, H13 1.088
C2: C1 1.522, C3 1.513, C5 1.514, H14 1.095
C3: C2 1.513, O4 1.206, H15 1.105
O4: C3 1.206
C5: C2 1.514, C6 1.393, C10 1.396
C6: C5 1.393, C7 1.392, H16 1.083
C7: C6 1.392, C8 1.389, H17 1.080
C8: C7 1.389, C9 1.392, H18 1.080
C9: C8 1.392, C10 1.389, H19 1.081
C10: C5 1.396, C9 1.389, H20 1.083

Angles: C1–C2–C3 112°, C1–C2–C5 113°, C3–C2–C5 108°, C2–C3–O4 124°, C2–C5–C6 121°, C2–C5–C10 120°, C6–C5–C10 119°, C5–C6–C7 121°, C6–C7–C8 120°, C7–C8–C9 120°, C8–C9–C10 120°, C5–C10–C9 121°

atom x y z
C1 -1.620 1.561 0.922
C2 -0.132 1.302 0.736
C3 0.513 2.337 -0.160
O4 -0.082 3.231 -0.709
C5 0.167 -0.069 0.168
C6 0.847 -1.028 0.915
C7 1.114 -2.285 0.381
C8 0.707 -2.594 -0.911
C9 0.031 -1.641 -1.667
C10 -0.235 -0.387 -1.131
H11 -1.788 2.555 1.331
H12 -2.049 0.820 1.593
H13 -2.139 1.506 -0.033
H14 0.384 1.377 1.699
H15 1.601 2.212 -0.304
H16 1.166 -0.791 1.922
H17 1.640 -3.019 0.974
H18 0.916 -3.568 -1.327
H19 -0.285 -1.873 -2.674
H20 -0.758 0.352 -1.725

OCO[SiH2]Cc1ccccc1

Bonds of each atom but hydrogen, with their lengths:
O1: C2 1.400, H12 0.962
C2: O1 1.400, O3 1.402, H13 1.090, H14 1.089
O3: C2 1.402, Si4 1.644
Si4: O3 1.644, C5 1.874, H15 1.480, H16 1.473
C5: Si4 1.874, C6 1.503, H17 1.094, H18 1.092
C6: C5 1.503, C7 1.395, C11 1.397
C7: C6 1.395, C8 1.391, H19 1.083
C8: C7 1.391, C9 1.390, H20 1.081
C9: C8 1.390, C10 1.392, H21 1.081
C10: C9 1.392, C11 1.390, H22 1.081
C11: C6 1.397, C10 1.390, H23 1.083

Angles: O1–C2–O3 112°, C2–O3–Si4 123°, O3–Si4–C5 114°, Si4–C5–C6 113°, C5–C6–C7 121°, C5–C6–C11 121°, C7–C6–C11 118°, C6–C7–C8 121°, C7–C8–C9 120°, C8–C9–C10 119°, C9–C10–C11 120°, C6–C11–C10 121°

atom x y z
O1 -0.232 1.103 2.364
C2 -1.610 0.854 2.368
O3 -2.074 0.433 1.114
Si4 -1.912 1.328 -0.255
C5 -0.153 1.431 -0.893
C6 0.570 0.113 -0.872
C7 1.656 -0.094 -0.021
C8 2.307 -1.323 0.024
C9 1.883 -2.368 -0.788
C10 0.805 -2.172 -1.646
C11 0.156 -0.944 -1.686
H12 0.213 0.280 2.139
H13 -2.078 1.795 2.658
H14 -1.873 0.068 3.075
H15 -2.406 2.702 -0.011
H16 -2.760 0.645 -1.247
H17 -0.209 1.821 -1.914
H18 0.390 2.167 -0.297
H19 2.002 0.723 0.600
H20 3.151 -1.458 0.685
H21 2.388 -3.323 -0.757
H22 0.469 -2.977 -2.284
H23 -0.684 -0.805 -2.355

C=CCC1=C[C@H](C=O)C1

Bonds of each atom but hydrogen, with their lengths:
C1: C2 1.331, H10 1.081, H11 1.082
C2: C1 1.331, C3 1.503, H12 1.085
C3: C2 1.503, C4 1.490, H13 1.092, H14 1.092
C4: C3 1.490, C5 1.342, C9 1.513
C5: C4 1.342, C6 1.519, H15 1.081
C6: C5 1.519, C7 1.497, C9 1.568, H16 1.087
C7: C6 1.497, O8 1.206, H17 1.108
O8: C7 1.206
C9: C4 1.513, C6 1.568, H18 1.090, H19 1.091

Angles: C1–C2–C3 124°, C2–C3–C4 111°, C3–C4–C5 135°, C3–C4–C9 131°, C5–C4–C9 94°, C4–C5–C6 95°, C5–C6–C7 113°, C5–C6–C9 85°, C7–C6–C9 113°, C6–C7–O8 125°, C4–C9–C6 86°

atom x y z
C1 -1.375 -2.023 2.025
C2 -1.342 -1.561 0.777
C3 -1.644 -0.140 0.393
C4 -0.445 0.528 -0.187
C5 -0.138 1.062 -1.379
C6 1.289 1.411 -0.992
C7 2.313 0.585 -1.707
O8 3.263 1.023 -2.308
C9 0.914 0.820 0.411
H10 -1.137 -3.053 2.249
H11 -1.647 -1.382 2.853
H12 -1.063 -2.226 -0.034
H13 -1.977 0.406 1.278
H14 -2.453 -0.111 -0.340
H15 -0.683 1.191 -2.304
H16 1.571 2.461 -1.013
H17 2.131 -0.507 -1.652
H18 0.927 1.563 1.208
H19 1.497 -0.048 0.722